## Computed electron affinities of radicals (gas phase, 298.15 K, ±0.02 eV)

radical: anion, electron affinity (eV)
- CO[CH]C(=O)NCC#N: CO[CH-]C(=O)NCC#N, 1.584
- COCC(=O)[N]CC#N: COCC(=O)[N-]CC#N, 3.570
- COCC(=O)N[CH]C#N: COCC(=O)N[CH-]C#N, 1.665
- CO[CH]C(=O)NCC(C)(C)C: CO[CH-]C(=O)NCC(C)(C)C, 1.147
- COCC(=O)[N]CC(C)(C)C: COCC(=O)[N-]CC(C)(C)C, 2.885
- CO[CH]C(=O)NCC(C)=O: CO[CH-]C(=O)NCC(C)=O, 1.426
- COCC(=O)[N]CC(C)=O: COCC(=O)[N-]CC(C)=O, 3.283
- COCC(=O)N[CH]C(C)=O: COCC(=O)N[CH-]C(C)=O, 1.844
- [CH2]C(=O)CNC(=O)COC: [CH2-]C(=O)CNC(=O)COC, 2.353
- CO[CH]C(=O)NCC=O: CO[CH-]C(=O)NCC=O, 1.404
- COCC(=O)[N]CC=O: COCC(=O)[N-]CC=O, 3.299
- COCC(=O)N[CH]C=O: COCC(=O)N[CH-]C=O, 1.892
- CO[CH]C(=O)NCCc1ccccc1: CO[CH-]C(=O)NCCc1ccccc1, 1.306
- COCC(=O)[N]CCc1ccccc1: COCC(=O)[N-]CCc1ccccc1, 2.999
- CO[CH]C(=O)NCS: CO[CH-]C(=O)NCS, 1.424
- COCC(=O)[N]CS: COCC(=O)[N-]CS, 3.232
- COCC(=O)NC[S]: COCC(=O)NC[S-], 2.543
- CO[CH]C(=O)NCSC: CO[CH-]C(=O)NCSC, 1.386
- COCC(=O)[N]CSC: COCC(=O)[N-]CSC, 3.137
- CO[CH]C(=O)NC[N+](=O)[O-]: CO[CH-]C(=O)NC[N+](=O)[O-], 1.693
- COCC(=O)[N]C[N+](=O)[O-]: COCC(=O)[N-]C[N+](=O)[O-], 3.693